Bond strengths, calculated (gas phase, 298.15 K, ±0.5 kcal/mol)

C1=CCC(c2ccccc2)CC1

| bond | radicals formed | bond dissociation enthalpy (kcal/mol) |
| --- | --- | --- |
| C-C | [CH]1CC=CCC1 + [c]1ccccc1 | 101.8 |
| C-H | [C]1=CCC(c2ccccc2)CC1 + [H] | 109.6 |
| C-H | [C]1=CCCC(c2ccccc2)C1 + [H] | 109.2 |
| C-H | [CH]1C=CCCC1c1ccccc1 + [H] | 84.0 |
| C-H | C1=CC[C](c2ccccc2)CC1 + [H] | 88.0 |
| C-H | [c]1ccccc1C1CC=CCC1 + [H] | 112.5 |
| C-H | [c]1cccc(C2CC=CCC2)c1 + [H] | 112.4 |
| C-H | [c]1ccc(C2CC=CCC2)cc1 + [H] | 112.9 |
| C-H | [CH]1CC=CCC1c1ccccc1 + [H] | 98.8 |
| C-H | [CH]1C=CCC(c2ccccc2)C1 + [H] | 83.9 |

C1=CCC(c2ccncc2)CC1

| bond | radicals formed | bond dissociation enthalpy (kcal/mol) |
| --- | --- | --- |
| C-C | [CH]1CC=CCC1 + [c]1ccncc1 | 101.9 |
| C-H | [C]1=CCC(c2ccncc2)CC1 + [H] | 109.7 |
| C-H | [C]1=CCCC(c2ccncc2)C1 + [H] | 109.5 |
| C-H | [CH]1C=CCCC1c1ccncc1 + [H] | 84.2 |
| C-H | C1=CC[C](c2ccncc2)CC1 + [H] | 87.8 |
| C-H | [c]1cnccc1C1CC=CCC1 + [H] | 113.1 |
| C-H | [c]1cc(C2CC=CCC2)ccn1 + [H] | 107.1 |
| C-H | [CH]1CC=CCC1c1ccncc1 + [H] | 98.9 |
| C-H | [CH]1C=CCC(c2ccncc2)C1 + [H] | 83.9 |

C1=CCCCC1

| bond | radicals formed | bond dissociation enthalpy (kcal/mol) |
| --- | --- | --- |
| C-H | [C]1=CCCCC1 + [H] | 109.2 |
| C-H | [CH]1C=CCCC1 + [H] | 83.9 |
| C-H | [CH]1CC=CCC1 + [H] | 98.8 |

C=C(C)C1C=CCCC1CC#N

| bond | radicals formed | bond dissociation enthalpy (kcal/mol) |
| --- | --- | --- |
| C-C | C=[C]C1C=CCCC1CC#N + [CH3] | 99.8 |
| C-C | C=[C]C + N#CCC1[CH]C=CCC1 | 83.1 |
| C-C | C=C(C)C1[CH]CCC=C1 + [CH2]C#N | 83.9 |
| C-C | [CH2]C1CCC=CC1C(=C)C + [C]#N | 122.2 |
| C-H | [CH]=C(C)C1C=CCCC1CC#N + [H] | 112.0 |
| C-H | [CH2]C(=C)C1C=CCCC1CC#N + [H] | 88.1 |
| C-H | C=C(C)[C]1C=CCCC1CC#N + [H] | 78.6 |
| C-H | C=C(C)C1[C]=CCCC1CC#N + [H] | 110.0 |
| C-H | C=C(C)C1C=[C]CCC1CC#N + [H] | 109.6 |
| C-H | C=C(C)C1C=C[CH]CC1CC#N + [H] | 84.0 |
| C-H | C=C(C)C1C=CC[CH]C1CC#N + [H] | 99.5 |
| C-H | C=C(C)C1C=CCC[C]1CC#N + [H] | 98.2 |
| C-H | C=C(C)C1C=CCCC1[CH]C#N + [H] | 93.4 |